Electron affinities of radicals, computed (gas phase, 298.15 K, ±2 kJ/mol)

radical	anion	electron affinity (kJ/mol)
CSC1C[C](S(C)(=O)=O)CO1	CSC1C[C-](S(C)(=O)=O)CO1	216
[CH2]S(=O)(=O)C1COC(SC)C1	[CH2-]S(=O)(=O)C1COC(SC)C1	245